Reaction enthalpies from bond strengths (computed, gas phase, 298.15 K, bond dissociation enthalpies in kcal/mol, ±0.4 kcal/mol)

CC#CC(F)Cl + hydrogen chloride, Cl → CC#CC(F)(Cl)Cl + hydrogen, [H][H]; broken C-H in CC#CC(F)Cl 89.3, Cl-H in hydrogen chloride, Cl 103.0; formed C-Cl in CC#CC(F)(Cl)Cl 69.0, H-H in hydrogen, [H][H] 104.1; ΔH 192.3 - 173.1 = 19.2 kcal/mol

CP(C)C(F)Cl + chloromethane, CCl → fluoromethane, CF + CP(C)C(Cl)Cl; broken F-C in CP(C)C(F)Cl 105.1, C-Cl in chloromethane, CCl 83.6; formed F-C in fluoromethane, CF 110.3, C-Cl in CP(C)C(Cl)Cl 75.4; ΔH 188.7 - 185.7 = 3.0 kcal/mol

FC(Cl)C1CCC1 + chlorine, ClCl → hydrogen chloride, Cl + FC(Cl)C1CCC1Cl; broken H-C in FC(Cl)C1CCC1 100.7, Cl-Cl in chlorine, ClCl 57.8; formed H-Cl in hydrogen chloride, Cl 103.0, C-Cl in FC(Cl)C1CCC1Cl 87.3; ΔH 158.5 - 190.3 = -31.8 kcal/mol

FC(F)C(F)Cl + ammonia, N → NF + FC(F)CCl; broken F-C in FC(F)C(F)Cl 108.4, N-H in ammonia, N 107.2; formed F-N in NF 69.7, C-H in FC(F)CCl 99.1; ΔH 215.6 - 168.8 = 46.8 kcal/mol